Electron affinities of radicals (computed, isolated molecules, 298.15 K, ±0.4 kcal/mol):

radical: anion | electron affinity (kcal/mol)
[O]C1CCCC1F: [O-]C1CCCC1F | 51.2